Enthalpies of homolysis (computed, gas phase, 298.15 K, some bonds left out, ±2 kJ/mol)

**O=C(O)Cc1ccc([N+](=O)[O-])cc1**

{"bond": "C-H", "radicals_formed": "O=C(O)Cc1c[c]c([N+](=O)[O-])cc1 + [H]", "enthalpy_of_homolysis_kj_per_mol": 484}
{"bond": "C-H", "radicals_formed": "O=C(O)Cc1[c]cc([N+](=O)[O-])cc1 + [H]", "enthalpy_of_homolysis_kj_per_mol": 474}
{"bond": "O-H", "radicals_formed": "[O]C(=O)Cc1ccc([N+](=O)[O-])cc1 + [H]", "enthalpy_of_homolysis_kj_per_mol": 459}
{"bond": "C-O", "radicals_formed": "O=[C]Cc1ccc([N+](=O)[O-])cc1 + [OH]", "enthalpy_of_homolysis_kj_per_mol": 456}
{"bond": "C-C", "radicals_formed": "[CH2]C(=O)O + O=[N+]([O-])c1cc[c]cc1", "enthalpy_of_homolysis_kj_per_mol": 412}
{"bond": "C-H", "radicals_formed": "O=C(O)[CH]c1ccc([N+](=O)[O-])cc1 + [H]", "enthalpy_of_homolysis_kj_per_mol": 353}
{"bond": "C-C", "radicals_formed": "O=[C]O + [CH2]c1ccc([N+](=O)[O-])cc1", "enthalpy_of_homolysis_kj_per_mol": 328}
{"bond": "C-N", "radicals_formed": "O=C(O)Cc1cc[c]cc1 + O=[N+][O-]", "enthalpy_of_homolysis_kj_per_mol": 308}

**COC(=O)Cc1nccc2c(F)c(OC)ccc12**

{"bond": "C-F", "radicals_formed": "COC(=O)Cc1nccc2[c]c(OC)ccc12 + [F]", "enthalpy_of_homolysis_kj_per_mol": 510}
{"bond": "C-H", "radicals_formed": "COC(=O)Cc1nc[c]c2c(F)c(OC)ccc12 + [H]", "enthalpy_of_homolysis_kj_per_mol": 481}
{"bond": "C-H", "radicals_formed": "COC(=O)Cc1nccc2c(F)c(OC)c[c]c12 + [H]", "enthalpy_of_homolysis_kj_per_mol": 474}
{"bond": "C-H", "radicals_formed": "COC(=O)Cc1nccc2c(F)c(OC)[c]cc12 + [H]", "enthalpy_of_homolysis_kj_per_mol": 471}
{"bond": "C-H", "radicals_formed": "COC(=O)Cc1n[c]cc2c(F)c(OC)ccc12 + [H]", "enthalpy_of_homolysis_kj_per_mol": 456}
{"bond": "C-O", "radicals_formed": "COC(=O)Cc1nccc2c(F)[c]ccc12 + C[O]", "enthalpy_of_homolysis_kj_per_mol": 423}
{"bond": "C-O", "radicals_formed": "C[O] + COc1ccc2c(C[C]=O)nccc2c1F", "enthalpy_of_homolysis_kj_per_mol": 419}
{"bond": "C-H", "radicals_formed": "[CH2]OC(=O)Cc1nccc2c(F)c(OC)ccc12 + [H]", "enthalpy_of_homolysis_kj_per_mol": 417}
{"bond": "C-H", "radicals_formed": "[CH2]Oc1ccc2c(CC(=O)OC)nccc2c1F + [H]", "enthalpy_of_homolysis_kj_per_mol": 410}
{"bond": "C-C", "radicals_formed": "[CH2]C(=O)OC + COc1ccc2[c]nccc2c1F", "enthalpy_of_homolysis_kj_per_mol": 391}
{"bond": "C-H", "radicals_formed": "COC(=O)[CH]c1nccc2c(F)c(OC)ccc12 + [H]", "enthalpy_of_homolysis_kj_per_mol": 383}
{"bond": "C-O", "radicals_formed": "[CH3] + COc1ccc2c(CC([O])=O)nccc2c1F", "enthalpy_of_homolysis_kj_per_mol": 368}
{"bond": "C-C", "radicals_formed": "CO[C]=O + [CH2]c1nccc2c(F)c(OC)ccc12", "enthalpy_of_homolysis_kj_per_mol": 341}
{"bond": "C-O", "radicals_formed": "COC(=O)Cc1nccc2c(F)c([O])ccc12 + [CH3]", "enthalpy_of_homolysis_kj_per_mol": 262}

**O=C(CBr)OP(=O)(O)O**

{"bond": "O-P", "radicals_formed": "O=C(CBr)O[P](=O)O + [OH]", "enthalpy_of_homolysis_kj_per_mol": 517}
{"bond": "O-H", "radicals_formed": "[O]P(=O)(O)OC(=O)CBr + [H]", "enthalpy_of_homolysis_kj_per_mol": 489}
{"bond": "O-P", "radicals_formed": "[O]C(=O)CBr + O=[P](O)O", "enthalpy_of_homolysis_kj_per_mol": 459}
{"bond": "C-O", "radicals_formed": "O=[C]CBr + [O]P(=O)(O)O", "enthalpy_of_homolysis_kj_per_mol": 410}
{"bond": "C-H", "radicals_formed": "O=C([CH]Br)OP(=O)(O)O + [H]", "enthalpy_of_homolysis_kj_per_mol": 385}
{"bond": "C-C", "radicals_formed": "O=[C]OP(=O)(O)O + [CH2]Br", "enthalpy_of_homolysis_kj_per_mol": 379}
{"bond": "C-Br", "radicals_formed": "[CH2]C(=O)OP(=O)(O)O + [Br]", "enthalpy_of_homolysis_kj_per_mol": 257}

**C=Cc1cnno1**

{"bond": "C-H", "radicals_formed": "C=Cc1[c]nno1 + [H]", "enthalpy_of_homolysis_kj_per_mol": 509}
{"bond": "C-H", "radicals_formed": "[CH]=Cc1cnno1 + [H]", "enthalpy_of_homolysis_kj_per_mol": 473}
{"bond": "C-H", "radicals_formed": "C=[C]c1cnno1 + [H]", "enthalpy_of_homolysis_kj_per_mol": 444}

**Nc1noc(F)c1N**

{"bond": "C-F", "radicals_formed": "Nc1[c]onc1N + [F]", "enthalpy_of_homolysis_kj_per_mol": 540}
{"bond": "C-N", "radicals_formed": "[NH2] + Nc1[c]noc1F", "enthalpy_of_homolysis_kj_per_mol": 470}
{"bond": "C-N", "radicals_formed": "Nc1[c]c(F)on1 + [NH2]", "enthalpy_of_homolysis_kj_per_mol": 457}
{"bond": "N-H", "radicals_formed": "[NH]c1noc(F)c1N + [H]", "enthalpy_of_homolysis_kj_per_mol": 392}
{"bond": "N-H", "radicals_formed": "[NH]c1c(N)noc1F + [H]", "enthalpy_of_homolysis_kj_per_mol": 360}